# Bond strengths, calculated (isolated molecules, 298.15 K, machine-learned potential, ±0.6 kcal/mol)

## BrCCc1cccc(-c2ccccc2)c1

| bond | radicals formed | bond dissociation enthalpy (kcal/mol) |
| --- | --- | --- |
| C-Br | [Br] (bromine atom) + [CH2]Cc1cccc(-c2ccccc2)c1 | 71.8 |
| C-C | [CH2]Br + [CH2]c1cccc(-c2ccccc2)c1 | 78.2 |
| C-H | BrC[CH]c1cccc(-c2ccccc2)c1 + [H] (hydrogen atom) | 87.0 |
| C-H | Br[CH]Cc1cccc(-c2ccccc2)c1 + [H] (hydrogen atom) | 99.1 |
| C-C | [CH2]CBr + [c]1cccc(-c2ccccc2)c1 | 101.0 |
| C-H | BrCCc1cccc(-c2[c]cccc2)c1 + [H] (hydrogen atom) | 112.5 |
| C-H | BrCCc1[c]c(-c2ccccc2)ccc1 + [H] (hydrogen atom) | 112.6 |
| C-H | BrCCc1cccc(-c2c[c]ccc2)c1 + [H] (hydrogen atom) | 112.7 |
| C-H | BrCCc1c[c]cc(-c2ccccc2)c1 + [H] (hydrogen atom) | 112.7 |
| C-H | BrCCc1[c]ccc(-c2ccccc2)c1 + [H] (hydrogen atom) | 112.9 |
| C-H | BrCCc1cc[c]c(-c2ccccc2)c1 + [H] (hydrogen atom) | 112.9 |
| C-H | BrCCc1cccc(-c2cc[c]cc2)c1 + [H] (hydrogen atom) | 113.0 |
| C-C | BrCCc1c[c]ccc1 + [c]1ccccc1 (phenyl radical) | 118.1 |

## CCc1c[nH]c2cc(C(=O)O)ccc12

| bond | radicals formed | bond dissociation enthalpy (kcal/mol) |
| --- | --- | --- |
| C-C | [CH3] (methyl radical) + [CH2]c1c[nH]c2cc(C(=O)O)ccc12 | 77.4 |
| C-H | C[CH]c1c[nH]c2cc(C(=O)O)ccc12 + [H] (hydrogen atom) | 88.5 |
| N-H | CCC1=C[N]c2cc(C(=O)O)ccc21 + [H] (hydrogen atom) | 91.4 |
| C-H | [CH2]Cc1c[nH]c2cc(C(=O)O)ccc12 + [H] (hydrogen atom) | 101.5 |
| C-C | CCc1c[nH]c2c[c]ccc12 + O=[C]O | 108.5 |
| O-H | CCc1c[nH]c2cc(C([O])=O)ccc12 + [H] (hydrogen atom) | 108.8 |
| C-O | CCc1c[nH]c2cc([C]=O)ccc12 + [OH] (hydroxyl radical) | 109.0 |
| C-C | [CH2]C (ethyl radical) + O=C(O)c1ccc2[c]c[nH]c2c1 | 109.7 |
| C-H | CCc1c[nH]c2cc(C(=O)O)c[c]c12 + [H] (hydrogen atom) | 113.1 |
| C-H | CCc1c[nH]c2cc(C(=O)O)[c]cc12 + [H] (hydrogen atom) | 114.1 |
| C-H | CCc1c[nH]c2[c]c(C(=O)O)ccc12 + [H] (hydrogen atom) | 114.6 |
| C-H | CCc1[c][nH]c2cc(C(=O)O)ccc12 + [H] (hydrogen atom) | 119.1 |